Bond strengths of O=C(CO)C(O)B(O)O (computed, gas phase, 298.15 K, ±0.02 eV):

| bond | radicals formed | bond dissociation enthalpy (eV) |
| --- | --- | --- |
| B-O | O=C(CO)C(O)[B]O + hydroxyl radical, [OH] | 6.575 |
| O-H | [O]B(O)C(O)C(=O)CO + hydrogen atom, [H] | 5.033 |
| O-H | [O]CC(=O)C(O)B(O)O + hydrogen atom, [H] | 4.688 |
| O-H | [O]C(B(O)O)C(=O)CO + hydrogen atom, [H] | 4.505 |
| C-O | [CH2]C(=O)C(O)B(O)O + hydroxyl radical, [OH] | 3.841 |
| C-B | O=C([CH]O)CO + O[B]O | 3.775 |
| C-C | O=[C]C(O)B(O)O + [CH2]O | 3.694 |
| C-O | O=C([CH]B(O)O)CO + hydroxyl radical, [OH] | 3.658 |
| C-H | O=C([CH]O)C(O)B(O)O + hydrogen atom, [H] | 3.494 |
| C-H | O=C(CO)[C](O)B(O)O + hydrogen atom, [H] | 3.341 |
| C-C | O=[C]CO + O[CH]B(O)O | 3.317 |